**(AlAs)6 clusters (from a machine-learned potential, ±0.05 eV), computed**

| isomer | shape | neighbours per atom | relative energy (eV) |
| --- | --- | --- | --- |
| A | compact | 3.0 | 0.0 |
| B | round | 2.8 | 0.8 |
| C | round | 3.2 | 1.0 |
| D | round | 3.0 | 1.1 |
| E | compact | 2.8 | 1.1 |
| F | compact | 3.3 | 1.2 |

Isomer A (Å):
Al -0.395 -2.748 -1.810
Al 1.005 -1.508 1.063
As 1.280 -3.505 -0.254
Al -1.914 -0.163 -0.142
Al 0.534 1.066 0.186
As -1.135 1.824 -1.376
As 0.869 -1.591 -3.584
As -2.577 -1.730 -1.845
Al 2.054 -1.516 -1.489
Al -0.862 -0.175 -2.693
As 2.718 0.050 0.216
As -0.730 -0.096 1.954

Neighbours:
Al: 6 with 3 As
As: 6 with 3 Al

Isomer B (Å):
12
Al6As6
Al      1.442     -1.652     -0.360
Al     -1.732      1.291      0.342
Al      0.787      0.954      0.392
As      1.817      0.346     -1.708
As     -0.139     -2.994     -1.641
As     -3.010     -0.011      1.926
Al     -0.421     -0.598     -2.072
Al     -1.085     -1.507      1.636
Al     -3.030     -1.106     -0.253
As      1.220     -0.933      1.930
As     -2.500      0.575     -1.897
As     -1.891     -3.233      0.093

Neighbours:
Al: 4 with 3 As, 2 with 2 As
As: 4 with 3 Al, 2 with 2 Al and 1 As

Isomer C (Å):
Al (-0.15, -2.03, 1.58); As (-2.23, -0.75, -2.88); Al (1.43, -1.03, -0.27); Al (0.29, 1.34, -1.11); As (0.57, 0.76, 1.28); As (2.04, 0.14, -2.29); As (0.37, -3.18, -1.04); As (-2.12, 1.40, -1.61); Al (-1.85, -2.16, -0.92); Al (-1.72, 0.33, 0.55); As (-2.61, -1.76, 1.32); Al (0.15, -1.35, -2.69)

Neighbours:
Al: 6 with 3 As
As: 2 with 2 Al and 1 As, 2 with 4 Al, 2 with 3 Al